## Calculated conformers (isolated molecules, atoms numbered as in the SMILES, hydrogens last, machine-learned potential, ±0.1 kcal/mol)

### C#CCCC(=O)O/N=C/CO

conformer,shape,ΔE (kcal/mol)
1,C2-C3-C4-C5 -179°; C3-C4-C5-O6 5°; C4-C5-O7-N8 -178°; C5-O7-N8-C9 -176°; N8-C9-C10-O11 0°; hydrogen bond O11-H···N8 2.08 Å,0.00
2,C2-C3-C4-C5 -179°; C3-C4-C5-O6 -2°; C4-C5-O7-N8 177°; C5-O7-N8-C9 173°; N8-C9-C10-O11 119°,0.90
3,C2-C3-C4-C5 -58°; C3-C4-C5-O6 138°; C4-C5-O7-N8 -178°; C5-O7-N8-C9 -173°; N8-C9-C10-O11 0°; hydrogen bond O11-H···N8 2.07 Å,1.40
4,C2-C3-C4-C5 -69°; C3-C4-C5-O6 -31°; C4-C5-O7-N8 175°; C5-O7-N8-C9 173°; N8-C9-C10-O11 -120°,1.54

### C#CCCC(=O)O/N=C\CO

conformer,shape,ΔE (kcal/mol)
1,C2-C3-C4-C5 -63°; C3-C4-C5-O6 -36°; C4-C5-O7-N8 169°; C5-O7-N8-C9 77°; N8-C9-C10-O11 -109°; hydrogen bond O11-H···O6 2.09 Å,0.00
2,C2-C3-C4-C5 180°; C3-C4-C5-O6 -1°; C4-C5-O7-N8 2°; C5-O7-N8-C9 -179°; N8-C9-C10-O11 -60°,0.38
3,C2-C3-C4-C5 -66°; C3-C4-C5-O6 -76°; C4-C5-O7-N8 -180°; C5-O7-N8-C9 170°; N8-C9-C10-O11 -64°,0.61
4,C2-C3-C4-C5 68°; C3-C4-C5-O6 41°; C4-C5-O7-N8 172°; C5-O7-N8-C9 76°; N8-C9-C10-O11 -107°; hydrogen bond O11-H···O6 2.05 Å,1.52

### C#CCCC(=O)O/N=C/Oc1ccccc1

conformer,shape,ΔE (kcal/mol)
1,C2-C3-C4-C5 180°; C3-C4-C5-O6 0°; C4-C5-O7-N8 0°; C5-O7-N8-C9 178°; N8-C9-O10-C11 -1°,0.00
2,C2-C3-C4-C5 -180°; C3-C4-C5-O6 3°; C4-C5-O7-N8 175°; C5-O7-N8-C9 156°; N8-C9-O10-C11 2°,0.33
3,C2-C3-C4-C5 -179°; C3-C4-C5-O6 2°; C4-C5-O7-N8 179°; C5-O7-N8-C9 172°; N8-C9-O10-C11 2°,0.46
4,C2-C3-C4-C5 -180°; C3-C4-C5-O6 5°; C4-C5-O7-N8 -177°; C5-O7-N8-C9 -173°; N8-C9-O10-C11 -2°,0.47
5,C2-C3-C4-C5 73°; C3-C4-C5-O6 8°; C4-C5-O7-N8 -3°; C5-O7-N8-C9 180°; N8-C9-O10-C11 -1°,1.05